## Calculated electron affinities of radicals (gas phase, 298.15 K, machine-learned potential, ±0.018 eV)

| radical | anion | electron affinity (eV) |
| --- | --- | --- |
| [S]BCC1CC1 | [S-]BCC1CC1 | 2.489 |
| [O]BCC1CO1 | [O-]BCC1CO1 | 2.797 |